Computed proton affinities (gas phase, 298.15 K, from a machine-learned potential, ±0.02 eV)

COC(=O)C1CCCC(S)N1:

| ion formed | atom | proton affinity (eV) |
| --- | --- | --- |
| COC(=O)C1CCCC(S)[NH2+]1 | N | 9.767 |
| COC(=[OH+])C1CCCC(S)N1 | O | 8.995 |

Cc1cscc1S:

| ion formed | atom | proton affinity (eV) |
| --- | --- | --- |
| Cc1cscc1[SH2+] | S | 8.166 |

CC=C(C1CC1)P(C)C:

| ion formed | atom | proton affinity (eV) |
| --- | --- | --- |
| CC=C(C1CC1)[PH+](C)C | P | 10.191 |

c1snc2c1CCCC2:

| ion formed | atom | proton affinity (eV) |
| --- | --- | --- |
| c1s[nH+]c2c1CCCC2 | N | 9.534 |

CSC(O)C(=O)OCC(C)=O:

| ion formed | atom | proton affinity (eV) |
| --- | --- | --- |
| C[SH+]C(O)C(=O)OCC(C)=O | S | 8.928 |
| CSC(O)C(=[OH+])OCC(C)=O | O | 8.784 |
| CSC(O)C(=O)OCC(C)=[OH+] | O | 8.679 |
| CSC([OH2+])C(=O)OCC(C)=O | O | 8.678 |
| CSC(O)C(=O)[OH+]CC(C)=O | O | 8.166 |

NC(=O)N1CCC(F)C1:

| ion formed | atom | proton affinity (eV) |
| --- | --- | --- |
| NC(=[OH+])N1CCC(F)C1 | O | 9.455 |